## Bonds broken and formed (computed, gas phase, 298.15 K, bond dissociation enthalpies in kJ/mol, machine-learned potential, ±2 kJ/mol)

Nc1csc(CO)n1 + BrBr → OCBr + Nc1csc(Br)n1
Broken: C-C in Nc1csc(CO)n1 421.7, Br-Br in BrBr 192.5
Formed: C-Br in OCBr 287.5, C-Br in Nc1csc(Br)n1 330.1
ΔH = 614.2 - 617.6 = -3.4 kJ/mol

C=CCC(=O)C=CCC#N + Br → C=CBr + CC(=O)C=CCC#N
Broken: C-C in C=CCC(=O)C=CCC#N 391.5, Br-H in Br 364.7
Formed: C-Br in C=CBr 333.9, C-H in CC(=O)C=CCC#N 400.4
ΔH = 756.2 - 734.3 = 21.9 kJ/mol